**Geometry and vibrations, computed (isolated molecules, Å, at the energy minimum)**

**N#C[C@H]1CCC(=O)[C@H](C(=O)O)C1, C8H9NO3**

Harmonic vibrations (cm^-1): 50, 75, 87, 134, 164, 178, 247, 305, 311, 389, 428, 472, 494, 571, 595, 620, 664, 696, 725, 792, 825, 862, 910, 959, 981, 1023, 1056, 1099, 1120, 1142, 1162, 1175, 1228, 1253, 1292, 1314, 1326, 1348, 1372, 1377, 1387, 1431, 1480, 1493, 1507, 1781, 1823, 2289, 3040, 3053, 3055, 3067, 3079, 3111, 3120, 3130, 3770
Zero-point energy: 433.3 kJ/mol
Entropy at 298.15 K (vibrations below 60 cm^-1 counted as 60): 433.2 J/(mol K)
Rotational constants (GHz): 1.493, 0.709, 0.610

21
N#C[C@H]1CCC(=O)[C@H](C(=O)O)C1 C8H9NO3
N 0.2686 2.6508 -1.9534
C 0.2327 1.4981 -1.8656
C 0.1974 0.0402 -1.6915
C 1.5423 -0.4605 -1.1513
C 1.8043 0.0614 0.2634
C 0.6543 -0.2812 1.1784
O 0.7883 -0.8961 2.2089
C -0.7128 0.1748 0.6683
C -1.7888 -0.2973 1.6121
O -2.4616 -1.2793 1.4481
O -1.9060 0.5168 2.6717
C -0.9436 -0.3568 -0.7487
H 0.0147 -0.3989 -2.6726
H 2.3520 -0.1620 -1.8151
H 1.5093 -1.5511 -1.1409
H 1.9047 1.1499 0.2329
H 2.7152 -0.3596 0.6813
H -0.7039 1.2683 0.6588
H -2.5651 0.1190 3.2550
H -1.0046 -1.4444 -0.7134
H -1.8973 0.0078 -1.1266

**N#C[C@H]1CCC(=O)[C@H](C(N)=O)C1, C8H10N2O2**

Harmonic vibrations (cm^-1): 41, 57, 90, 136, 159, 181, 251, 306, 312, 368, 383, 432, 462, 493, 529, 549, 582, 653, 703, 719, 769, 802, 856, 912, 958, 981, 1035, 1064, 1093, 1107, 1144, 1161, 1197, 1249, 1278, 1286, 1305, 1331, 1346, 1364, 1367, 1392, 1416, 1468, 1484, 1508, 1632, 1760, 1772, 2292, 3019, 3048, 3053, 3071, 3078, 3108, 3121, 3123, 3592, 3731
Zero-point energy: 464.6 kJ/mol
Entropy at 298.15 K (vibrations below 60 cm^-1 counted as 60): 440.7 J/(mol K)
Rotational constants (GHz): 1.547, 0.701, 0.550

22
N#C[C@H]1CCC(=O)[C@H](C(N)=O)C1 C8H10N2O2
N 3.7074 -1.6892 0.8096
C 2.6830 -1.2864 0.4554
C 1.3685 -0.7888 0.0450
C 0.3041 -1.8699 0.2500
C -1.0581 -1.3650 -0.2185
C -1.4463 -0.0507 0.4100
O -2.5775 0.1908 0.7733
C -0.3615 1.0155 0.4808
C -0.3400 1.7490 -0.8681
N -1.5190 2.3242 -1.1958
O 0.6534 1.8044 -1.5653
C 1.0159 0.4698 0.8442
H 1.4290 -0.5242 -1.0126
H 0.5726 -2.7729 -0.2957
H 0.2647 -2.1328 1.3091
H -1.0189 -1.1857 -1.2989
H -1.8522 -2.0837 -0.0301
H -0.6912 1.7360 1.2303
H -1.5952 2.7980 -2.0768
H -2.3327 2.1991 -0.6209
H 1.7633 1.2406 0.6680
H 1.0307 0.2217 1.9069

**N#C[C@H]1CCC(=O)[C@@H](Cc2ccccc2)C1, C14H15NO**

Harmonic vibrations (cm^-1): 26, 43, 59, 68, 112, 132, 169, 206, 235, 289, 306, 357, 382, 411, 413, 452, 508, 528, 549, 561, 605, 629, 704, 712, 749, 781, 813, 857, 860, 878, 894, 929, 939, 984, 988, 1004, 1006, 1019, 1050, 1059, 1083, 1096, 1112, 1124, 1136, 1166, 1174, 1199, 1217, 1234, 1242, 1284, 1295, 1316, 1326, 1333, 1344, 1358, 1364, 1370, 1397, 1405, 1478, 1487, 1491, 1495, 1510, 1534, 1632, 1654, 1776, 2293, 2997, 3029, 3034, 3040, 3053, 3056, 3102, 3104, 3107, 3126, 3163, 3171, 3187, 3196, 3208
Zero-point energy: 680.4 kJ/mol
Entropy at 298.15 K (vibrations below 60 cm^-1 counted as 60): 499.6 J/(mol K)
Rotational constants (GHz): 0.782, 0.329, 0.257

31
N#C[C@H]1CCC(=O)[C@@H](Cc2ccccc2)C1 C14H15NO
N 4.3247 0.5086 1.2348
C 3.4137 0.7273 0.5570
C 2.2666 0.9807 -0.3181
C 2.7073 1.0038 -1.7850
C 1.5086 1.2740 -2.6950
C 0.3987 0.2819 -2.4277
O -0.0801 -0.4042 -3.3022
C -0.0460 0.1907 -0.9778
C -1.1439 -0.8531 -0.7836
C -1.7089 -0.8294 0.6101
C -2.5883 0.1845 0.9949
C -3.0876 0.2422 2.2903
C -2.7138 -0.7185 3.2251
C -1.8426 -1.7352 2.8533
C -1.3451 -1.7877 1.5544
C 1.1756 -0.0697 -0.0887
H 1.8698 1.9649 -0.0521
H 3.1505 0.0376 -2.0339
H 3.4759 1.7605 -1.9352
H 1.7833 1.2139 -3.7454
H 1.1231 2.2779 -2.4950
H -0.4412 1.1799 -0.7122
H -1.9307 -0.6679 -1.5147
H -0.7377 -1.8399 -1.0103
H -2.8909 0.9301 0.2695
H -3.7717 1.0313 2.5691
H -3.1029 -0.6771 4.2323
H -1.5512 -2.4890 3.5709
H -0.6697 -2.5842 1.2689
H 0.8720 -0.0741 0.9578
H 1.5827 -1.0601 -0.3116

**N#C[C@H]1CCC(=O)[C@@H](Cl)C1, C7H8ClNO**

Harmonic vibrations (cm^-1): 67, 107, 131, 168, 231, 291, 309, 334, 389, 443, 522, 541, 567, 701, 737, 826, 837, 907, 948, 996, 1020, 1070, 1094, 1110, 1130, 1165, 1239, 1252, 1283, 1317, 1325, 1349, 1359, 1369, 1402, 1479, 1496, 1510, 1799, 2295, 3035, 3036, 3056, 3057, 3066, 3112, 3123, 3131
Zero-point energy: 369.2 kJ/mol
Entropy at 298.15 K (vibrations below 60 cm^-1 counted as 60): 400.7 J/(mol K)
Rotational constants (GHz): 1.895, 0.760, 0.575

18
N#C[C@H]1CCC(=O)[C@@H](Cl)C1 C7H8ClNO
N -0.1512 2.8954 -2.2520
C 0.0668 1.9338 -1.6483
C 0.3284 0.7244 -0.8651
C 0.6226 1.0801 0.5951
C 0.8940 -0.1880 1.4059
C -0.2545 -1.1655 1.2785
O -0.8592 -1.6010 2.2236
C -0.5839 -1.5115 -0.1705
Cl -1.9506 -2.6233 -0.2908
C -0.8620 -0.2378 -0.9661
H 1.2109 0.2451 -1.2987
H 1.4759 1.7536 0.6526
H -0.2375 1.6089 1.0098
H 1.0357 0.0339 2.4604
H 1.8006 -0.6709 1.0302
H 0.2820 -2.0248 -0.5933
H -1.0615 -0.4956 -2.0042
H -1.7565 0.2434 -0.5670

**N#C[C@H]1CCC(=O)[C@H](F)C1, C7H8FNO**

Harmonic vibrations (cm^-1): 68, 124, 144, 162, 235, 276, 364, 398, 436, 480, 517, 548, 627, 726, 758, 819, 887, 947, 959, 1008, 1028, 1067, 1107, 1118, 1152, 1195, 1274, 1279, 1296, 1324, 1350, 1361, 1371, 1378, 1406, 1479, 1481, 1506, 1793, 2294, 3048, 3054, 3059, 3068, 3112, 3115, 3120, 3137
Zero-point energy: 373.6 kJ/mol
Entropy at 298.15 K (vibrations below 60 cm^-1 counted as 60): 390.0 J/(mol K)
Rotational constants (GHz): 2.450, 0.921, 0.800

18
N#C[C@H]1CCC(=O)[C@H](F)C1 C7H8FNO
N 1.9484 2.8409 1.2042
C 1.3443 1.8741 1.0119
C 0.5726 0.6589 0.7448
C -0.8412 1.0164 0.2674
C -1.6587 -0.2496 -0.0192
C -0.9051 -1.1045 -1.0035
O -1.3142 -1.4092 -2.0984
C 0.5024 -1.4747 -0.5541
F 0.3954 -2.1919 0.6374
C 1.3033 -0.2164 -0.2832
H 0.5027 0.1050 1.6830
H -0.7661 1.6196 -0.6394
H -1.3430 1.6234 1.0188
H -1.7933 -0.8143 0.9053
H -2.6337 -0.0081 -0.4342
H 0.9690 -2.1182 -1.2960
H 2.2960 -0.4855 0.0744
H 1.4213 0.3339 -1.2192

**N#C[C@H]1CCC(=O)[C@H](N)C1, C7H10N2O**

Harmonic vibrations (cm^-1): 67, 98, 127, 186, 207, 306, 316, 352, 386, 402, 465, 575, 586, 640, 708, 752, 818, 848, 884, 915, 959, 976, 1053, 1085, 1100, 1145, 1152, 1163, 1228, 1239, 1256, 1304, 1338, 1345, 1361, 1378, 1390, 1429, 1479, 1491, 1505, 1642, 1778, 2287, 2981, 3038, 3054, 3056, 3076, 3109, 3111, 3126, 3507, 3611
Zero-point energy: 439.0 kJ/mol
Entropy at 298.15 K (vibrations below 60 cm^-1 counted as 60): 398.5 J/(mol K)
Rotational constants (GHz): 2.082, 1.095, 0.901

20
N#C[C@H]1CCC(=O)[C@H](N)C1 C7H10N2O
N 2.6846 -1.6871 -0.3628
C 1.7295 -1.4329 0.2384
C 0.5106 -1.0693 0.9727
C 0.6662 0.3155 1.6117
C 0.7698 1.4095 0.5477
C -0.3792 1.3393 -0.4296
O -1.0680 2.2977 -0.6992
C -0.6201 -0.0219 -1.0613
N -1.8327 -0.0151 -1.8537
C -0.7047 -1.0873 0.0397
H 0.3740 -1.8166 1.7551
H -0.2111 0.4905 2.2365
H 1.5414 0.3407 2.2589
H 0.7848 2.4013 0.9929
H 1.6971 1.2724 -0.0162
H 0.2790 -0.2266 -1.6584
H -1.7013 -0.4925 -2.7323
H -2.0955 0.9439 -2.0464
H -0.8227 -2.0658 -0.4239
H -1.6019 -0.8956 0.6304